Computed bonds broken and formed (isolated molecules, 298.15 K, bond dissociation enthalpies in kJ/mol, machine-learned potential, ±1.9 kJ/mol)

O=[N+]([O-])OCCCl + hydrogen peroxide (OO) → O=[N+]([O-])OCC(O)Cl + water (O): ΔH -275.4 kJ/mol
  broken: C-H in O=[N+]([O-])OCCCl 406.6, O-O in hydrogen peroxide (OO) 209.5
  formed: C-O in O=[N+]([O-])OCC(O)Cl 395.1, H-O in water (O) 496.4

C=NCN + chlorine (ClCl) → NCCl + C=NCl: ΔH -33.0 kJ/mol
  broken: C-N in C=NCN 287.9, Cl-Cl in chlorine (ClCl) 242.0
  formed: C-Cl in NCCl 342.8, N-Cl in C=NCl 220.1